# Acidities (calculated, gas phase, 298.15 K, from a machine-learned potential, ±2 kJ/mol)

## O=C(O)C1CCCC(Cc2ccccc2)O1

ion formed: atom, deprotonation enthalpy (kJ/mol)
O=C([O-])C1CCCC(Cc2ccccc2)O1: O, 1423.1
O=C(O)[C-]1CCCC(Cc2ccccc2)O1: C, 1545.1

## O=C(O)C1CCCC(F)O1

O=C([O-])C1CCCC(F)O1: O, 1413.9
O=C(O)[C-]1CCCC(F)O1: C, 1530.2

## O=C(O)C1CCCC(O)O1

O=C([O-])C1CCCC(O)O1: O, 1403.1
O=C(O)C1CCCC([O-])O1: O, 1454.5
O=C(O)[C-]1CCCC(O)O1: C, 1535.9

## O=C(O)C1CCCC(S)O1

O=C(O)C1CCCC([S-])O1: S, 1403.0
O=C([O-])C1CCCC(S)O1: O, 1409.7
O=C(O)[C-]1CCCC(S)O1: C, 1528.9

## O=C(O)C1CCCC([N+](=O)[O-])O1

O=C([O-])C1CCCC([N+](=O)[O-])O1: O, 1384.1
O=C(O)C1CCC[C-]([N+](=O)[O-])O1: C, 1446.9
O=C(O)[C-]1CCCC([N+](=O)[O-])O1: C, 1504.3

## O=C(O)C1CCCCO1

O=C([O-])C1CCCCO1: O, 1432.7
O=C(O)[C-]1CCCCO1: C, 1551.0